**Binding of pairs of molecules, calculated (isolated molecules, best geometry found, against the relaxed molecules far apart, ±0.4 kJ/mol)**

pair                                binding energy (kJ/mol)  closest contact
COC=O with FF                       7                        O···F 2.66 Å
CCl with ClCl                       11                       Cl···Cl 3.15 Å
NC/C=C/Br with CBr                  18                       C···H 2.88 Å
C#CCB(C)C with C#N                  19                       C···H 2.58 Å
C[C@@H](C=O)C[SiH3] with Cc1ccccc1  24                       O···H 2.51 Å
COCC(=O)F with C1CO1                27                       O···H 2.53 Å
CO[C@@H](C)O with COC=O             31                       H···O 1.94 Å
CC(=O)[C@@H](C)O with c1cnc[nH]1    32                       O···H 1.93 Å
O=C=NCBr with CSC                   38                       O···H 2.58 Å
C/C(C=O)=N/O with COC               39                       H···O 1.74 Å
CC1=NCCO1 with CC(=O)O              51                       N···H 1.76 Å
N[C@@H](O)Cl with CC(N)=O           59                       H···O 1.72 Å